Isomers (computed, gas phase, 298.15 K):

**C15H12OS (±3 kJ/mol)**

{"isomer": "C=C/C=C(/C(=O)c1cccs1)c1ccccc1", "delta_h_relative_to_the_lowest_isomer_listed_kj_per_mol": 28}
{"isomer": "c1ccc([C@@H](c2ccco2)c2cccs2)cc1", "delta_h_relative_to_the_lowest_isomer_listed_kj_per_mol": 0}

**C4H8BFO2 (±1.5 kJ/mol)**

{"isomer": "CC(=O)OBCCF", "delta_h_relative_to_the_lowest_isomer_listed_kj_per_mol": 0}
{"isomer": "CC(=O)OCBCF", "delta_h_relative_to_the_lowest_isomer_listed_kj_per_mol": 164}

**C12H10F4O2 (±3 kJ/mol)**

{"isomer": "C=C[C@@H](OC(=O)CC(F)(F)F)c1ccc(F)cc1", "delta_h_relative_to_the_lowest_isomer_listed_kj_per_mol": 0}
{"isomer": "C=C[C@@H](OC(=O)Cc1ccc(F)cc1)C(F)(F)F", "delta_h_relative_to_the_lowest_isomer_listed_kj_per_mol": 4}
{"isomer": "C=C(CO/C=C\\c1ccc(F)cc1)OC(F)(F)F", "delta_h_relative_to_the_lowest_isomer_listed_kj_per_mol": 123}

**C8H11F3O3 (±3 kJ/mol)**

{"isomer": "CC(=O)CCC(=O)C[C@@H](O)C(F)(F)F", "delta_h_relative_to_the_lowest_isomer_listed_kj_per_mol": 0}
{"isomer": "C=C[C@@H](OC/C=C/OC)OC(F)(F)F", "delta_h_relative_to_the_lowest_isomer_listed_kj_per_mol": 222}
{"isomer": "C=C(C)C[C@@H](OC(C)=O)OC(F)(F)F", "delta_h_relative_to_the_lowest_isomer_listed_kj_per_mol": 17}
{"isomer": "C=C(C)[C@@H](O)CC(=O)COC(F)(F)F", "delta_h_relative_to_the_lowest_isomer_listed_kj_per_mol": 93}
{"isomer": "C=C[C@@H](OC/C=C/CO)OC(F)(F)F", "delta_h_relative_to_the_lowest_isomer_listed_kj_per_mol": 194}
{"isomer": "C=C[C@@H](CO)OC/C=C/OC(F)(F)F", "delta_h_relative_to_the_lowest_isomer_listed_kj_per_mol": 206}
{"isomer": "CC(C)/C=C/C(=O)OCOC(F)(F)F", "delta_h_relative_to_the_lowest_isomer_listed_kj_per_mol": 37}
{"isomer": "CC(=O)O[C@@H](CC1CC1)OC(F)(F)F", "delta_h_relative_to_the_lowest_isomer_listed_kj_per_mol": 56}
{"isomer": "CC(=O)O[C@@H](COC(F)(F)F)C1CC1", "delta_h_relative_to_the_lowest_isomer_listed_kj_per_mol": 68}
{"isomer": "O=C(COC(F)(F)F)[C@@H](O)C1CCC1", "delta_h_relative_to_the_lowest_isomer_listed_kj_per_mol": 123}
{"isomer": "C=C(COC)CO/C=C/OC(F)(F)F", "delta_h_relative_to_the_lowest_isomer_listed_kj_per_mol": 255}
{"isomer": "C=C[C@@H](COC)OC(=O)CC(F)(F)F", "delta_h_relative_to_the_lowest_isomer_listed_kj_per_mol": 110}

**C10H9NO5 (±1.1 kJ/mol)**

{"isomer": "O=C(O)C/C(O)=C/c1ccc([N+](=O)[O-])cc1", "delta_h_relative_to_the_lowest_isomer_listed_kj_per_mol": 0}
{"isomer": "O=C(O)C/C(O)=C\\c1ccc([N+](=O)[O-])cc1", "delta_h_relative_to_the_lowest_isomer_listed_kj_per_mol": 12}

**C15H23N3O2 (±1.3 kJ/mol)**

{"isomer": "C[C@@H]([C@H]1CC[C@@H]2NCNC[C@@H]2O1)[C@H]1CCc2ncoc21", "delta_h_relative_to_the_lowest_isomer_listed_kj_per_mol": 21}
{"isomer": "C[C@@H]([C@@H]1CC[C@@H]2NCNC[C@@H]2O1)[C@@H]1CCc2ncoc21", "delta_h_relative_to_the_lowest_isomer_listed_kj_per_mol": 30}
{"isomer": "C[C@@H]([C@@H]1CC[C@@H]2NCNC[C@@H]2O1)[C@H]1CCc2ncoc21", "delta_h_relative_to_the_lowest_isomer_listed_kj_per_mol": 0}
{"isomer": "C[C@@H]([C@H]1CC[C@@H]2NCNC[C@H]2O1)[C@H]1CCc2ncoc21", "delta_h_relative_to_the_lowest_isomer_listed_kj_per_mol": 1}